## Calculated bond dissociation enthalpy by substituent (gas phase, 298.15 K, from a machine-learned potential, ±1.9 kJ/mol)

substituent    molecule                  product                           bond dissociation enthalpy (kJ/mol)
vinyl          C=CC1CN1[N+](=O)[O-]      C=C[C]1CN1[N+](=O)[O-] + [H]      398.1
acetamido      CC(=O)NC1CN1[N+](=O)[O-]  CC(=O)N[C]1CN1[N+](=O)[O-] + [H]  424.2
allyl          C=CCC1CN1[N+](=O)[O-]     C=CC[C]1CN1[N+](=O)[O-] + [H]     439.2
methoxymethyl  COCC1CN1[N+](=O)[O-]      COC[C]1CN1[N+](=O)[O-] + [H]      440.7
cyclobutyl     O=[N+]([O-])N1CC1C1CCC1   O=[N+]([O-])N1C[C]1C1CCC1 + [H]   441.0
cyanomethyl    N#CCC1CN1[N+](=O)[O-]     N#CC[C]1CN1[N+](=O)[O-] + [H]     446.6
H              O=[N+]([O-])N1CC1         O=[N+]([O-])N1[CH]C1 + [H]        447.6